Bonds broken and formed, calculated (gas phase, 298.15 K, bond dissociation enthalpies in kJ/mol, ±2 kJ/mol):

C=CC(COC)N=C=O + F (hydrogen fluoride) → C=CC(F)N=C=O + COC (dimethyl ether); broken C-C in C=CC(COC)N=C=O 288.9, F-H in F (hydrogen fluoride) 570.3; formed C-F in C=CC(F)N=C=O 400.5, C-H in COC (dimethyl ether) 402.0; ΔH 859.2 - 802.5 = 56.7 kJ/mol

CSC1CC=CC(=O)C1 + O (water) → CO (methanol) + O=C1C=CCC(S)C1; broken C-S in CSC1CC=CC(=O)C1 310.7, O-H in O (water) 496.4; formed C-O in CO (methanol) 384.1, S-H in O=C1C=CCC(S)C1 367.4; ΔH 807.1 - 751.5 = 55.6 kJ/mol

OC(O)CC(F)F + S (hydrogen sulfide) → FC(F)S + CC(O)O; broken C-C in OC(O)CC(F)F 406.4, S-H in S (hydrogen sulfide) 380.5; formed C-S in FC(F)S 316.5, C-H in CC(O)O 432.1; ΔH 786.9 - 748.6 = 38.3 kJ/mol

CC(C(=O)O)P(C)C + F (hydrogen fluoride) → CC(F)C(=O)O + CPC; broken C-P in CC(C(=O)O)P(C)C 275.9, F-H in F (hydrogen fluoride) 570.3; formed C-F in CC(F)C(=O)O 432.6, P-H in CPC 335.3; ΔH 846.2 - 767.9 = 78.3 kJ/mol

CCC=CCC(C)(C)C + O (water) → CCC=CCO + CC(C)C (isobutane); broken C-C in CCC=CCC(C)(C)C 302.2, O-H in O (water) 496.4; formed C-O in CCC=CCO 332.4, C-H in CC(C)C (isobutane) 404.9; ΔH 798.6 - 737.3 = 61.3 kJ/mol